## Calculated tautomers (gas phase, 298.15 K, from a machine-learned potential, ±0.02 eV)

tautomer A: tautomer B | ΔH (A to B) (eV) | ΔG (A to B) (eV)
CC(=O)CC=C1C=CCC(=O)C1: CC(=O)CCc1cccc(O)c1 | -0.954 | -0.917
CC(=O)CCC1=CC=CC(=O)C1: CC(=O)CCc1cccc(O)c1 | -0.764 | -0.728
CC(=O)CC=C1CC=CC(=O)C1: CC(=O)CCc1cccc(O)c1 | -0.985 | -0.957
C=C(O)CC=C1C=CCC(O)=C1: CC(=O)CCc1cccc(O)c1 | -1.572 | -1.574
CC(=O)CC=C1C=CCC(=S)C1: CC(=O)CCc1cccc(S)c1 | -1.328 | -1.331
CC(O)=CC=C1CC=CC(=S)C1: CC(=O)CCc1cccc(S)c1 | -1.537 | -1.554
C=C(O)CCC1=CC(=S)CC=C1: CC(=O)CCc1cccc(S)c1 | -1.531 | -1.549
C=C(O)CC=C1CC=CC(=S)C1: CC(=O)CCc1cccc(S)c1 | -1.800 | -1.833
C=C(O)CCc1cccc([N+](=O)[O-])c1: CC(=O)CCc1cccc([N+](=O)[O-])c1 | -0.513 | -0.531
CC(O)=CCc1cccc([N+](=O)[O-])c1: CC(=O)CCc1cccc([N+](=O)[O-])c1 | -0.496 | -0.494